# Computed enthalpies of isomers (isolated molecules, 298.15 K)

## C13H15NO3 (±1.1 kJ/mol)

{"isomer": "CC(=O)N[C@H]1C(=O)OC[C@H]1c1ccc(C)cc1", "relative_enthalpy_kj_per_mol": 0}
{"isomer": "CC(=O)N[C@H]1C(=O)OC[C@@H]1c1ccc(C)cc1", "relative_enthalpy_kj_per_mol": 9}

## C17H14O (±3 kJ/mol)

{"isomer": "O[C@H](c1ccccc1)c1cccc2ccccc12", "relative_enthalpy_kj_per_mol": 0}
{"isomer": "c1ccc(COc2cccc3ccccc23)cc1", "relative_enthalpy_kj_per_mol": 26}

## C13H18O2S (±3 kJ/mol)

{"isomer": "CSc1cccc(C(=O)OCC(C)(C)C)c1", "relative_enthalpy_kj_per_mol": 0}
{"isomer": "COC(=O)[C@H](C)c1cccc(C(C)C)c1S", "relative_enthalpy_kj_per_mol": 20}
{"isomer": "O=C(OC1CCCCCCC1)c1cccs1", "relative_enthalpy_kj_per_mol": 46}
{"isomer": "C=C[C@H](OC(=O)Cc1cccs1)C(C)(C)C", "relative_enthalpy_kj_per_mol": 83}
{"isomer": "CC(C)c1cccc(/C=C/CS(C)(=O)=O)c1", "relative_enthalpy_kj_per_mol": 100}